**Reaction thermochemistry, calculated (gas phase, 298.15 K, machine-learned potential, ±0.4 kcal/mol)**

reaction: type; reaction enthalpy (kcal/mol)
O=CC=NO + [H][H] (hydrogen) ⇌ OCC=NO: hydrogenation of the C=O bond; -17.3